## Vibrations (calculated, gas phase, harmonic)

### C[Si](C)(C)CNC(=O)Cc1ccc(N)cc1, C12H20N2OSi

Harmonic vibrations (cm^-1): 7, 29, 34, 38, 49, 70, 132, 141, 151, 156, 173, 188, 204, 212, 221, 272, 280, 291, 306, 363, 389, 398, 417, 500, 509, 558, 599, 618, 624, 640, 654, 671, 677, 698, 711, 713, 747, 778, 794, 810, 833, 849, 861, 865, 870, 884, 937, 946, 954, 973, 1034, 1089, 1096, 1144, 1196, 1199, 1232, 1241, 1268, 1288, 1290, 1294, 1298, 1308, 1324, 1340, 1358, 1449, 1455, 1457, 1462, 1469, 1469, 1471, 1472, 1478, 1559, 1563, 1630, 1658, 1676, 1732, 3019, 3028, 3029, 3034, 3059, 3099, 3104, 3106, 3110, 3110, 3112, 3113, 3118, 3165, 3167, 3181, 3184, 3570, 3621, 3673
Zero-point energy: 791.9 kJ/mol
Entropy at 298.15 K (vibrations below 60 cm^-1 counted as 60): 594.8 J/(mol K)
Rotational constants (GHz): 0.672, 0.293, 0.236

### O/N=C/c1cc(O)cc(NO)n1, C6H7N3O3

Harmonic vibrations (cm^-1): 62, 110, 123, 145, 179, 227, 249, 316, 343, 366, 373, 404, 421, 430, 535, 549, 597, 640, 675, 734, 754, 837, 848, 869, 967, 992, 1006, 1015, 1039, 1088, 1182, 1200, 1255, 1273, 1336, 1363, 1406, 1440, 1465, 1493, 1527, 1645, 1658, 1683, 3155, 3201, 3245, 3539, 3824, 3833, 3839
Zero-point energy: 367.6 kJ/mol
Entropy at 298.15 K (vibrations below 60 cm^-1 counted as 60): 433.1 J/(mol K)
Rotational constants (GHz): 1.551, 0.528, 0.396

### O/N=C\[C@@H]1Cc2ncnnc2CN1, C7H9N5O

Harmonic vibrations (cm^-1): 50, 61, 124, 151, 177, 279, 291, 354, 380, 399, 412, 466, 486, 537, 584, 628, 642, 702, 748, 780, 843, 880, 915, 928, 948, 967, 1010, 1030, 1062, 1081, 1131, 1142, 1186, 1220, 1224, 1254, 1264, 1306, 1328, 1334, 1357, 1370, 1404, 1414, 1456, 1467, 1499, 1500, 1580, 1592, 1715, 2962, 2976, 3051, 3110, 3120, 3175, 3207, 3527, 3844
Zero-point energy: 452.4 kJ/mol
Entropy at 298.15 K (vibrations below 60 cm^-1 counted as 60): 428.0 J/(mol K)
Rotational constants (GHz): 1.935, 0.481, 0.411

### O=C/N=C\C=C/c1ccc(Cl)cc1, C10H8ClNO

Harmonic vibrations (cm^-1): 31, 41, 72, 92, 140, 198, 198, 271, 301, 333, 363, 417, 459, 495, 527, 628, 642, 690, 726, 747, 800, 819, 847, 866, 969, 972, 990, 999, 1034, 1038, 1065, 1097, 1122, 1127, 1200, 1215, 1256, 1312, 1335, 1384, 1407, 1427, 1457, 1530, 1607, 1640, 1656, 1684, 1746, 3000, 3141, 3155, 3184, 3189, 3195, 3215, 3216
Zero-point energy: 408.3 kJ/mol
Entropy at 298.15 K (vibrations below 60 cm^-1 counted as 60): 457.4 J/(mol K)
Rotational constants (GHz): 2.220, 0.254, 0.237